## Conformers, calculated (isolated molecules, atoms numbered as in the SMILES, hydrogens last, from a machine-learned potential, ±0.1 kcal/mol)

### COCC[C@](N)(O)C(F)(F)F

conformer,shape,relative energy (kcal/mol)
1,C1-O2-C3-C4 77°; O2-C3-C4-C5 62°; C3-C4-C5-N6 62°; C4-C5-N6-H19 67°; C4-C5-O7-H21 39°; hydrogen bond O7-H···O2 1.88 Å,0.00
2,C1-O2-C3-C4 178°; O2-C3-C4-C5 57°; C3-C4-C5-N6 57°; C4-C5-N6-H19 -62°; C4-C5-O7-H21 42°; hydrogen bond O7-H···O2 1.93 Å,0.02
3,C1-O2-C3-C4 175°; O2-C3-C4-C5 -55°; C3-C4-C5-N6 -180°; C4-C5-N6-H19 -171°; C4-C5-O7-H21 -37°; hydrogen bond O7-H···O2 1.89 Å,0.47
4,C1-O2-C3-C4 -72°; O2-C3-C4-C5 -64°; C3-C4-C5-N6 67°; C4-C5-N6-H19 -179°; C4-C5-O7-H21 175°; hydrogen bond N6-H···O2 2.11 Å,0.97
5,C1-O2-C3-C4 -178°; O2-C3-C4-C5 179°; C3-C4-C5-N6 62°; C4-C5-N6-H19 45°; C4-C5-O7-H21 92°,2.73

### CCCc1cccc(F)c1

conformer,shape,relative energy (kcal/mol)
1,C1-C2-C3-C4 180°; C2-C3-C4-C5 -89°,0.00
2,C1-C2-C3-C4 -64°; C2-C3-C4-C5 -74°,0.06

### O=C(O)/C=C\C(=O)OCBr

conformer,shape,relative energy (kcal/mol)
1,O1-C2-O3-H11 180°; O1-C2-C4-C5 178°; C4-C5-C6-O7 2°; C5-C6-O8-C9 -178°; C6-O8-C9-Br10 84°; hydrogen bond O3-H···O7 1.67 Å,0.00
2,O1-C2-O3-H11 180°; O1-C2-C4-C5 -180°; C4-C5-C6-O7 0°; C5-C6-O8-C9 -180°; C6-O8-C9-Br10 -179°; hydrogen bond O3-H···O7 1.66 Å,1.83
3,O1-C2-O3-H11 0°; O1-C2-C4-C5 8°; C4-C5-C6-O7 -106°; C5-C6-O8-C9 -174°; C6-O8-C9-Br10 -178°,2.75
4,O1-C2-O3-H11 0°; O1-C2-C4-C5 -5°; C4-C5-C6-O7 103°; C5-C6-O8-C9 175°; C6-O8-C9-Br10 173°,2.75

15
O=C(O)/C=C\C(=O)OCBr conformer 1, 0.00 kcal/mol
O -1.1206 2.8036 -2.5282
C -0.7846 2.1074 -1.6041
O -0.6300 2.5962 -0.3820
C -0.5415 0.6505 -1.8792
C -0.1320 -0.3781 -1.1216
C 0.2124 -0.3748 0.3109
O 0.1508 0.5530 1.0862
O 0.6354 -1.5982 0.6808
C 0.9584 -1.7535 2.0438
Br -0.6228 -2.1193 3.0940
H -0.3565 1.9013 0.2499
H -0.7435 0.4349 -2.9194
H -0.0303 -1.3458 -1.5913
H 1.5973 -2.6220 2.1117
H 1.4075 -0.8552 2.4483

15
O=C(O)/C=C\C(=O)OCBr conformer 2, 1.83 kcal/mol
O 1.0704 3.3929 -1.7455
C 0.5857 2.3532 -1.3769
O -0.4353 1.7948 -2.0111
C 1.1766 1.6993 -0.1600
C 0.9010 0.5698 0.5095
C -0.1391 -0.4325 0.2162
O -0.9460 -0.4205 -0.6914
O -0.0960 -1.4225 1.1154
C -1.0721 -2.4393 0.9056
Br -0.8498 -3.7306 2.2985
H -0.7030 0.9542 -1.5865
H 1.9901 2.3012 0.2214
H 1.4994 0.3345 1.3780
H -0.9108 -2.9285 -0.0476
H -2.0712 -2.0261 0.9742

15
O=C(O)/C=C\C(=O)OCBr conformer 3, 2.75 kcal/mol
O 0.8581 -0.3840 1.4119
C 0.8967 0.8188 1.4699
O 1.1192 1.4952 2.6107
C 0.7220 1.7380 0.3241
C 0.3530 1.2907 -0.8760
C 0.1058 -0.1484 -1.1846
O 0.8573 -0.8358 -1.8202
O -1.0889 -0.5533 -0.7200
C -1.3048 -1.9469 -0.8791
Br -3.0649 -2.3263 -0.2186
H 1.2229 0.8327 3.3057
H 0.9172 2.7857 0.4943
H 0.2630 1.9701 -1.7121
H -0.5905 -2.5034 -0.2830
H -1.2662 -2.2330 -1.9232

15
O=C(O)/C=C\C(=O)OCBr conformer 4, 2.75 kcal/mol
O 0.5015 -1.5529 0.5035
C 1.5551 -0.9750 0.5894
O 2.7415 -1.6068 0.6366
C 1.7233 0.4923 0.6670
C 0.6839 1.3177 0.5439
C -0.7228 0.8588 0.3490
O -1.5514 0.8531 1.2176
O -0.9567 0.5237 -0.9319
C -2.2491 -0.0232 -1.1410
Br -2.4774 -0.2351 -3.0338
H 2.5512 -2.5522 0.5844
H 2.7191 0.8704 0.8411
H 0.8184 2.3867 0.6337
H -2.3155 -1.0023 -0.6800
H -3.0211 0.6449 -0.7795

### C=C(C)C[C@H](CN)N(C)C

conformer,shape,relative energy (kcal/mol)
1,C1-C2-C4-C5 117°; C2-C4-C5-C6 -67°; C4-C5-C6-N7 178°; C5-C6-N7-H21 42°; C4-C5-N8-C9 -76°,0.00
2,C1-C2-C4-C5 -122°; C2-C4-C5-C6 -172°; C4-C5-C6-N7 176°; C5-C6-N7-H21 44°; C4-C5-N8-C9 45°,0.59
3,C1-C2-C4-C5 117°; C2-C4-C5-C6 -54°; C4-C5-C6-N7 -64°; C5-C6-N7-H21 -173°; C4-C5-N8-C9 -52°,0.84
4,C1-C2-C4-C5 -112°; C2-C4-C5-C6 57°; C4-C5-C6-N7 -80°; C5-C6-N7-H21 -44°; C4-C5-N8-C9 -55°,1.70
5,C1-C2-C4-C5 -20°; C2-C4-C5-C6 -66°; C4-C5-C6-N7 -69°; C5-C6-N7-H21 -36°; C4-C5-N8-C9 -62°,2.70

### O=S(=O)(NC1CCCCCCC1)c1ccccn1

conformer,shape,relative energy (kcal/mol)
1,O1-S2-N4-C5 166°; S2-N4-C5-C6 -167°; O1-S2-C13-C14 -109°,0.00
2,O1-S2-N4-C5 -176°; S2-N4-C5-C6 139°; O1-S2-C13-C14 -106°,0.78
3,O1-S2-N4-C5 -19°; S2-N4-C5-C6 -154°; O1-S2-C13-C14 -120°,1.42
4,O1-S2-N4-C5 -177°; S2-N4-C5-C6 -95°; O1-S2-C13-C14 -108°,1.66
5,O1-S2-N4-C5 -176°; S2-N4-C5-C6 -100°; O1-S2-C13-C14 -106°,2.11

### C1C[C@H]2NCNC[C@@H]2CN1

conformer,shape,relative energy (kcal/mol)
1,N4 on C3 equatorial; C7 on C8 equatorial; C2 on C3 equatorial; C9 on C8 equatorial,0.00
2,N4 on C3 equatorial; C7 on C8 equatorial; C2 on C3 equatorial; C9 on C8 equatorial,0.43
3,differs in other angles,6.47
4,differs in other angles,7.61